Bond dissociation enthalpy by substituent (calculated, gas phase, 298.15 K, machine-learned potential, ±0.5 kcal/mol)

substituent,molecule,product,bond dissociation enthalpy (kcal/mol)
fluoro,NC(S)C(=O)NCF,[NH]C(S)C(=O)NCF + [H],100.4
isopropyl,CC(C)CNC(=O)C(N)S,CC(C)CNC(=O)C([NH])S + [H],100.4
bromo,NC(S)C(=O)NCBr,[NH]C(S)C(=O)NCBr + [H],100.5
phenyl,NC(S)C(=O)NCc1ccccc1,[NH]C(S)C(=O)NCc1ccccc1 + [H],100.5
methoxy,COCNC(=O)C(N)S,COCNC(=O)C([NH])S + [H],100.6
ethynyl,C#CCNC(=O)C(N)S,C#CCNC(=O)C([NH])S + [H],100.7
carboxy,NC(S)C(=O)NCC(=O)O,[NH]C(S)C(=O)NCC(=O)O + [H],100.8
methylthio,CSCNC(=O)C(N)S,CSCNC(=O)C([NH])S + [H],100.8
acetyl,CC(=O)CNC(=O)C(N)S,CC(=O)CNC(=O)C([NH])S + [H],101.1
acetoxy,CC(=O)OCNC(=O)C(N)S,CC(=O)OCNC(=O)C([NH])S + [H],101.1
methoxycarbonyl,COC(=O)CNC(=O)C(N)S,COC(=O)CNC(=O)C([NH])S + [H],101.3
dimethylamino,CN(C)CNC(=O)C(N)S,CN(C)CNC(=O)C([NH])S + [H],101.4
ethyl,CCCNC(=O)C(N)S,CCCNC(=O)C([NH])S + [H],101.5
formyl,NC(S)C(=O)NCC=O,[NH]C(S)C(=O)NCC=O + [H],101.7
aminomethyl,NCCNC(=O)C(N)S,[NH]C(S)C(=O)NCCN + [H],101.7
cyclopropyl,NC(S)C(=O)NCC1CC1,[NH]C(S)C(=O)NCC1CC1 + [H],102.0
2-thienyl,NC(S)C(=O)NCc1cccs1,[NH]C(S)C(=O)NCc1cccs1 + [H],102.0
methyl,CCNC(=O)C(N)S,CCNC(=O)C([NH])S + [H],102.0
amino,NCNC(=O)C(N)S,[NH]C(S)C(=O)NCN + [H],102.0
H,CNC(=O)C(N)S,CNC(=O)C([NH])S + [H],102.1
tert-butyl,CC(C)(C)CNC(=O)C(N)S,CC(C)(C)CNC(=O)C([NH])S + [H],102.1
vinyl,C=CCNC(=O)C(N)S,C=CCNC(=O)C([NH])S + [H],102.1
hydroxymethyl,NC(S)C(=O)NCCO,[NH]C(S)C(=O)NCCO + [H],102.3
trifluoromethyl,NC(S)C(=O)NCC(F)(F)F,[NH]C(S)C(=O)NCC(F)(F)F + [H],102.3
methylsulfonyl,CS(=O)(=O)CNC(=O)C(N)S,CS(=O)(=O)CNC(=O)C([NH])S + [H],102.3
chloro,NC(S)C(=O)NCCl,[NH]C(S)C(=O)NCCl + [H],102.3
mercapto,NC(S)C(=O)NCS,[NH]C(S)C(=O)NCS + [H],102.3
carbamoyl,NC(=O)CNC(=O)C(N)S,[NH]C(S)C(=O)NCC(N)=O + [H],102.3
acetamido,CC(=O)NCNC(=O)C(N)S,CC(=O)NCNC(=O)C([NH])S + [H],102.4
nitro,NC(S)C(=O)NC[N+](=O)[O-],[NH]C(S)C(=O)NC[N+](=O)[O-] + [H],102.5
cyano,N#CCNC(=O)C(N)S,N#CCNC(=O)C([NH])S + [H],102.5
hydroxy,NC(S)C(=O)NCO,[NH]C(S)C(=O)NCO + [H],102.5
benzyl,NC(S)C(=O)NCCc1ccccc1,[NH]C(S)C(=O)NCCc1ccccc1 + [H],102.5